Geometry, computed (isolated molecules, Å, at the energy minimum):

CC(=O)N[C@@H]1NCCCC[C@H]2CCO[C@](Cl)(C(C)C)C[C@@H]21, C16H29ClN2O2

Rotational constants (GHz): 0.371, 0.246, 0.182

50
CC(=O)N[C@@H]1NCCCC[C@H]2CCO[C@](Cl)(C(C)C)C[C@@H]21 C16H29ClN2O2
Cl 1.22 -2.30 2.78
H -1.09 2.17 -2.08
C 1.57 -1.16 -2.63
H 0.46 0.04 -4.04
H 1.83 0.54 -0.87
H 1.68 -2.56 -0.20
H -1.34 -2.88 -0.26
C -2.40 1.73 0.06
H 2.76 1.23 -2.47
H -0.75 0.76 2.28
H -1.53 -0.12 0.21
H 0.67 -3.27 -1.43
H 0.11 1.29 4.46
C 0.92 0.08 -0.50
N -0.28 1.56 -2.05
C -3.64 1.21 0.74
H -1.97 -0.03 4.31
H -0.21 -3.59 0.90
C -0.41 -2.71 0.28
C -0.12 1.20 -0.64
H -3.70 0.12 0.72
H 1.57 0.68 1.45
O -0.73 -1.61 1.14
C 0.30 -1.00 1.85
H -1.19 -1.61 4.15
H 1.28 3.00 -1.97
H -2.31 -1.05 2.90
C 1.49 -0.03 -3.66
H 0.23 2.07 -0.06
H 2.11 -0.33 -4.51
H 0.92 -0.27 4.61
H 1.51 0.92 3.46
H 2.24 -0.83 0.91
C 1.96 1.35 -3.20
C 0.72 -2.46 -0.70
C 1.32 -0.26 0.95
C 0.61 0.50 3.90
H -0.40 -1.01 -1.82
N -1.41 0.82 -0.13
C -1.53 -0.73 3.59
O -2.28 2.90 -0.29
C -0.36 -0.07 2.88
H 2.41 1.88 -4.04
H 1.40 -2.10 -3.16
H -3.63 1.54 1.77
H 0.42 2.81 -3.49
H 2.60 -1.21 -2.25
C 0.62 -1.12 -1.43
H -4.51 1.64 0.25
C 0.84 2.26 -2.65

C#C[C@@H]1CCS[C@@H](C(=O)O)SC1, C8H10O2S2

Rotational constants (GHz): 1.197, 0.562, 0.497

22
C#C[C@@H]1CCS[C@@H](C(=O)O)SC1 C8H10O2S2
H 1.14 -2.15 1.83
O -1.95 -1.36 1.27
C 0.71 1.40 1.02
S 0.66 0.12 2.29
C -0.35 0.89 -1.27
S 1.01 -1.45 -0.36
H -1.29 -1.01 -0.89
H 0.82 2.30 1.63
H 1.62 1.29 0.43
H -1.23 1.17 -1.86
C -0.34 -0.64 -1.26
C 0.47 -1.43 1.36
H -0.71 2.60 -0.05
C -0.94 -1.98 1.46
H -1.85 -3.58 1.77
C 0.82 1.42 -1.97
O -0.92 -3.29 1.76
C 1.80 1.85 -2.54
C -0.52 1.54 0.11
H -0.21 -1.01 -2.28
H -1.40 1.11 0.60
H 2.65 2.22 -3.04